**Computed conformers (isolated molecules, atoms numbered as in the SMILES, hydrogens last, machine-learned potential, ±0.4 kJ/mol)**

CN[C@]1(N)C[C@H](N)CSC[C@H]1CNCNc1ccn[nH]1

conformer	shape	energy above the lowest (kJ/mol)
1	C1-N2-C3-N4 49°; N2-C3-N4-H25 59°; C5-C6-N7-H30 -179°; C10-C11-C12-N13 -85°; C11-C12-N13-C14 -72°; hydrogen bond N15-H···N2 2.23 Å	0.0
2	C1-N2-C3-N4 -46°; N2-C3-N4-H25 -56°; C5-C6-N7-H30 70°; C10-C11-C12-N13 -71°; C11-C12-N13-C14 174°; hydrogen bond N2-H···N7 2.25 Å	0.4
3	C1-N2-C3-N4 53°; N2-C3-N4-H25 45°; C5-C6-N7-H30 -165°; C10-C11-C12-N13 -76°; C11-C12-N13-C14 127°; hydrogen bond N2-H···N7 2.17 Å; hydrogen bond N20-H···N13 2.26 Å	5.4
4	C1-N2-C3-N4 55°; N2-C3-N4-H25 -180°; C5-C6-N7-H30 -173°; C10-C11-C12-N13 -51°; C11-C12-N13-C14 -58°; hydrogen bond N2-H···N7 2.28 Å; hydrogen bond N20-H···N13 2.22 Å	5.5
5	C1-N2-C3-N4 56°; N2-C3-N4-H25 -163°; C5-C6-N7-H30 -172°; C10-C11-C12-N13 -71°; C11-C12-N13-C14 92°; hydrogen bond N7-H···N2 2.23 Å	8.4

CN[C@]1(N)C[C@@H](N)CSC[C@@H]1CNCNc1ccn[nH]1

conformer	shape	energy above the lowest (kJ/mol)
1	C1-N2-C3-N4 154°; N2-C3-N4-H25 46°; C5-C6-N7-H30 59°; C10-C11-C12-N13 52°; C11-C12-N13-C14 58°; hydrogen bond N20-H···N13 2.24 Å	0.0
2	C1-N2-C3-N4 -63°; N2-C3-N4-H25 -174°; C5-C6-N7-H30 -53°; C10-C11-C12-N13 84°; C11-C12-N13-C14 71°; hydrogen bond N20-H···N13 2.25 Å	1.8
3	C1-N2-C3-N4 60°; N2-C3-N4-H25 168°; C5-C6-N7-H30 -171°; C10-C11-C12-N13 41°; C11-C12-N13-C14 168°	4.0
4	C1-N2-C3-N4 -47°; N2-C3-N4-H25 -81°; C5-C6-N7-H30 -171°; C10-C11-C12-N13 -47°; C11-C12-N13-C14 -79°; hydrogen bond N15-H···N2 2.09 Å	7.7
5	C1-N2-C3-N4 -63°; N2-C3-N4-H25 -176°; C5-C6-N7-H30 -167°; C10-C11-C12-N13 78°; C11-C12-N13-C14 -177°	7.8

CN[C@]1(N)C[C@]1(SC)S(=O)(=O)CCC(=O)O

conformer	shape	energy above the lowest (kJ/mol)
1	C1-N2-C3-N4 66°; N2-C3-N4-H21 175°; C5-C6-S7-C8 -65°; C5-C6-S9-O10 -31°; C6-S9-C12-C13 -180°; hydrogen bond N2-H···O10 2.02 Å	0.0
2	C1-N2-C3-N4 -65°; N2-C3-N4-H21 -177°; C5-C6-S7-C8 143°; C5-C6-S9-O10 -30°; C6-S9-C12-C13 169°; hydrogen bond N2-H···O10 2.20 Å	1.6
3	C1-N2-C3-N4 -65°; N2-C3-N4-H21 -176°; C5-C6-S7-C8 142°; C5-C6-S9-O10 -160°; C6-S9-C12-C13 95°; hydrogen bond N2-H···O11 2.20 Å	2.3
4	C1-N2-C3-N4 -64°; N2-C3-N4-H21 -64°; C5-C6-S7-C8 138°; C5-C6-S9-O10 -153°; C6-S9-C12-C13 -59°; hydrogen bond N2-H···O11 2.13 Å	5.4
5	C1-N2-C3-N4 -68°; N2-C3-N4-H21 81°; C5-C6-S7-C8 -3°; C5-C6-S9-O10 -166°; C6-S9-C12-C13 77°; hydrogen bond N2-H···O11 2.15 Å	12.5

CN[C@]1(N)CC[C@H]1Cl

conformer	shape	energy above the lowest (kJ/mol)
1	C1-N2-C3-N4 -69°; N2-C3-N4-H13 -42°	0.0
2	C1-N2-C3-N4 58°; N2-C3-N4-H13 -168°	3.2

CN[C@]1(N)Cc2c[nH]nc2[C@](S)(NC(C)=O)C1

conformer	shape	energy above the lowest (kJ/mol)
1	C1-N2-C3-N4 67°; N2-C3-N4-H22 64°; C10-C11-S12-H28 176°; C10-C11-N13-C14 177°; C11-N13-C14-C15 -168°	0.0
2	C1-N2-C3-N4 66°; N2-C3-N4-H22 62°; C10-C11-S12-H28 -43°; C10-C11-N13-C14 -53°; C11-N13-C14-C15 173°	0.0
3	C1-N2-C3-N4 -59°; N2-C3-N4-H22 76°; C10-C11-S12-H28 -39°; C10-C11-N13-C14 -178°; C11-N13-C14-C15 -166°	3.6
4	C1-N2-C3-N4 178°; N2-C3-N4-H22 177°; C10-C11-S12-H28 -44°; C10-C11-N13-C14 -175°; C11-N13-C14-C15 -172°	5.2
5	C1-N2-C3-N4 59°; N2-C3-N4-H22 -83°; C10-C11-S12-H28 -40°; C10-C11-N13-C14 -176°; C11-N13-C14-C15 -173°	5.6

CN[C@]1(N)Cc2c[nH]nc2[C@@](S)(NC(C)=O)C1

conformer	shape	energy above the lowest (kJ/mol)
1	C1-N2-C3-N4 -59°; N2-C3-N4-H22 -49°; C10-C11-S12-H28 43°; C10-C11-N13-C14 53°; C11-N13-C14-C15 -174°	0.0
2	C1-N2-C3-N4 44°; N2-C3-N4-H22 -63°; C10-C11-S12-H28 173°; C10-C11-N13-C14 -179°; C11-N13-C14-C15 169°	2.0
3	C1-N2-C3-N4 -54°; N2-C3-N4-H22 161°; C10-C11-S12-H28 -176°; C10-C11-N13-C14 -177°; C11-N13-C14-C15 173°	2.3
4	C1-N2-C3-N4 -55°; N2-C3-N4-H22 76°; C10-C11-S12-H28 48°; C10-C11-N13-C14 163°; C11-N13-C14-C15 171°	6.0
5	C1-N2-C3-N4 60°; N2-C3-N4-H22 -74°; C10-C11-S12-H28 68°; C10-C11-N13-C14 -71°; C11-N13-C14-C15 165°; hydrogen bond N13-H···N4 2.05 Å	14.9